# Reaction energies (computed, isolated molecules, 298.15 K, machine-learned potential, ±1 kcal/mol)

reaction: type | ΔH (kcal/mol) | Gibbs energy of reaction (kcal/mol)
c1ccc(CCSCCc2ccccc2)cc1 + O[N+](=O)[O-] (nitric acid) ⇌ O=[N+]([O-])c1cccc(CCSCCc2ccccc2)c1 + O (water): nitration of the aromatic ring with nitric acid | -30.0 | -28.9
c1ccc(CCSCCc2ccccc2)cc1 + ClCl (chlorine) ⇌ Clc1cccc(CCSCCc2ccccc2)c1 + Cl (hydrogen chloride): chlorination of the aromatic ring | -30.6 | -30.0
c1ccc(CCSCc2ccccc2)cc1 + ClCl (chlorine) ⇌ ClC(SCCc1ccccc1)c1ccccc1 + Cl (hydrogen chloride): chlorination of a saturated carbon | -28.8 | -28.0
c1ccc(CCSCc2ccccc2)cc1 + O[N+](=O)[O-] (nitric acid) ⇌ O=[N+]([O-])c1ccccc1CSCCc1ccccc1 + O (water): nitration of the aromatic ring with nitric acid | -28.2 | -26.2
c1ccc(CCSCc2ccncc2)cc1 + O[N+](=O)[O-] (nitric acid) ⇌ O=[N+]([O-])c1ccccc1CCSCc1ccncc1 + O (water): nitration of the aromatic ring with nitric acid | -28.1 | -26.3
c1ccc(CCSCc2ccncc2)cc1 + ClCl (chlorine) ⇌ ClC(SCCc1ccccc1)c1ccncc1 + Cl (hydrogen chloride): chlorination of a saturated carbon | -26.7 | -25.9